Proton affinities, calculated (isolated molecules, 298.15 K, machine-learned potential, ±0.02 eV)

CN=C(CN)N(C)C

ion formed: atom, proton affinity (eV)
- C[NH+]=C(CN)N(C)C: N, 10.793

CC(=O)CC(=O)Cc1cccs1

- CC(=O)CC(=[OH+])Cc1cccs1: O, 9.053
- CC(=[OH+])CC(=O)Cc1cccs1: O, 9.051